## Calculated conformers (gas phase, atoms numbered as in the SMILES, hydrogens last, ±0.1 kcal/mol)

### C[C@H](N)C1(S(=O)(=O)c2[nH]nnc2C(=O)C/C=C/P(C)C)CC1

conformer: shape | ΔE (kcal/mol)
1: C1-C2-N3-H27 -174°; C1-C2-C4-S5 -159°; C2-C4-S5-O6 177°; C4-S5-C8-N9 -113°; N11-C12-C13-O14 163°; hydrogen bond N3-H···O7 2.25 Å | 0.00
2: C1-C2-N3-H27 45°; C1-C2-C4-S5 -83°; C2-C4-S5-O6 -176°; C4-S5-C8-N9 116°; N11-C12-C13-O14 168° | 0.05
3: C1-C2-N3-H27 39°; C1-C2-C4-S5 -84°; C2-C4-S5-O6 146°; C4-S5-C8-N9 -133°; N11-C12-C13-O14 164° | 0.20
4: C1-C2-N3-H27 -70°; C1-C2-C4-S5 61°; C2-C4-S5-O6 176°; C4-S5-C8-N9 119°; N11-C12-C13-O14 168°; hydrogen bond N3-H···O7 2.23 Å | 0.88
5: C1-C2-N3-H27 -62°; C1-C2-C4-S5 -90°; C2-C4-S5-O6 179°; C4-S5-C8-N9 -114°; N11-C12-C13-O14 -171° | 1.18

### C[C@H](N)C1(S(=O)(=O)c2[nH]nnc2C(=O)C/C=C\P(C)C)CC1

1: C1-C2-N3-H27 -38°; C1-C2-C4-S5 -63°; C2-C4-S5-O6 -46°; C4-S5-C8-N9 -123°; N11-C12-C13-O14 178° | 0.00
2: C1-C2-N3-H27 161°; C1-C2-C4-S5 34°; C2-C4-S5-O6 -180°; C4-S5-C8-N9 -14°; N11-C12-C13-O14 -169°; hydrogen bond N9-H···N3 1.75 Å | 0.77
3: C1-C2-N3-H27 71°; C1-C2-C4-S5 58°; C2-C4-S5-O6 -53°; C4-S5-C8-N9 -111°; N11-C12-C13-O14 171° | 1.38
4: C1-C2-N3-H27 -65°; C1-C2-C4-S5 -155°; C2-C4-S5-O6 -34°; C4-S5-C8-N9 -114°; N11-C12-C13-O14 167°; hydrogen bond N3-H···O6 2.27 Å | 2.18
5: C1-C2-N3-H27 -49°; C1-C2-C4-S5 77°; C2-C4-S5-O6 109°; C4-S5-C8-N9 -121°; N11-C12-C13-O14 173° | 2.54

### C[C@H]1[C@@H](CO)[C@H]1[C@@H](C)N

1: C2-C3-C4-O5 147°; C3-C4-O5-H17 -58°; C3-C6-C7-C8 162°; C6-C7-N9-H23 -176°; hydrogen bond O5-H···N9 2.00 Å | 0.00
2: C2-C3-C4-O5 149°; C3-C4-O5-H17 56°; C3-C6-C7-C8 160°; C6-C7-N9-H23 65°; hydrogen bond N9-H···O5 2.29 Å | 3.18
3: C2-C3-C4-O5 -79°; C3-C4-O5-H17 51°; C3-C6-C7-C8 160°; C6-C7-N9-H23 59° | 4.22
4: C2-C3-C4-O5 -73°; C3-C4-O5-H17 -52°; C3-C6-C7-C8 159°; C6-C7-N9-H23 61° | 4.79

### C[C@H](N)[C@H]1C[C@H]2NCCCC[C@]2(C#N)CCC1(O)O

1: C1-C2-N3-H24 -39°; C1-C2-C4-C5 -47°; C16-C17-O18-H43 -167°; C16-C17-O19-H44 -58°; hydrogen bond O18-H···N3 1.97 Å | 0.00
2: C1-C2-N3-H24 35°; C1-C2-C4-C5 -62°; C16-C17-O18-H43 -170°; C16-C17-O19-H44 -61°; hydrogen bond O18-H···N3 1.91 Å | 0.56
3: C1-C2-N3-H24 -59°; C1-C2-C4-C5 68°; C16-C17-O18-H43 148°; C16-C17-O19-H44 76°; hydrogen bond O18-H···N3 1.84 Å | 1.43
4: C1-C2-N3-H24 -59°; C1-C2-C4-C5 68°; C16-C17-O18-H43 150°; C16-C17-O19-H44 77°; hydrogen bond O18-H···N3 1.84 Å | 1.68
5: C1-C2-N3-H24 -49°; C1-C2-C4-C5 60°; C16-C17-O18-H43 163°; C16-C17-O19-H44 72°; hydrogen bond O18-H···N3 1.86 Å | 3.01

### C[C@H](N)[C@H]1C[C@@H]2NCCCC[C@]2(C#N)CCC1(O)O

1: C1-C2-N3-H24 59°; C1-C2-C4-C5 69°; C16-C17-O18-H43 146°; C16-C17-O19-H44 77°; hydrogen bond O18-H···N3 1.83 Å | 0.00
2: C1-C2-N3-H24 -38°; C1-C2-C4-C5 -47°; C16-C17-O18-H43 -58°; C16-C17-O19-H44 -168°; hydrogen bond O19-H···N3 1.96 Å | 1.63
3: C1-C2-N3-H24 64°; C1-C2-C4-C5 -49°; C16-C17-O18-H43 179°; C16-C17-O19-H44 70°; hydrogen bond O18-H···N3 1.89 Å | 1.64
4: C1-C2-N3-H24 55°; C1-C2-C4-C5 76°; C16-C17-O18-H43 -55°; C16-C17-O19-H44 -176°; hydrogen bond N3-H···O18 2.18 Å | 3.89
5: C1-C2-N3-H24 -158°; C1-C2-C4-C5 78°; C16-C17-O18-H43 -171°; C16-C17-O19-H44 61° | 4.80

### C[C@@H](C[C@H](C)N)c1ccnc(S)c1

1: C1-C2-C3-C4 -176°; C2-C3-C4-C5 -175°; C3-C4-N6-H24 -177°; C1-C2-C7-C8 125°; N10-C11-S12-H28 -1° | 0.00
2: C1-C2-C3-C4 179°; C2-C3-C4-C5 178°; C3-C4-N6-H24 -73°; C1-C2-C7-C8 114°; N10-C11-S12-H28 -1° | 0.26
3: C1-C2-C3-C4 -177°; C2-C3-C4-C5 -177°; C3-C4-N6-H24 57°; C1-C2-C7-C8 118°; N10-C11-S12-H28 -1° | 1.13
4: C1-C2-C3-C4 -59°; C2-C3-C4-C5 -60°; C3-C4-N6-H24 -178°; C1-C2-C7-C8 -57°; N10-C11-S12-H28 0° | 1.84
5: C1-C2-C3-C4 -59°; C2-C3-C4-C5 -59°; C3-C4-N6-H24 61°; C1-C2-C7-C8 -55°; N10-C11-S12-H28 0° | 1.99